Conformers, computed (gas phase, atoms numbered as in the SMILES, hydrogens last, from a machine-learned potential, ±0.4 kJ/mol):

C[C@@]12C[C@H](C(F)(F)F)CC[C@@]1(C(=O)Oc1nnns1)NCN2:

conformer: shape | relative energy (kJ/mol)
1: C3-C4-C5-F6 -63°; C10-C11-C12-O13 -136°; C11-C12-O14-C15 175°; C12-O14-C15-N16 -180°; C1 on C2 axial; N22 on C2 equatorial; C5 on C4 equatorial; C12 on C11 axial; N20 on C11 equatorial; hydrogen bond N22-H···O13 2.24 Å | 0.00
2: C3-C4-C5-F6 -63°; C10-C11-C12-O13 14°; C11-C12-O14-C15 -174°; C12-O14-C15-N16 -180°; C1 on C2 axial; N22 on C2 equatorial; C5 on C4 equatorial; C12 on C11 axial; N20 on C11 equatorial | 4.86
3: C3-C4-C5-F6 -64°; C10-C11-C12-O13 -137°; C11-C12-O14-C15 165°; C12-O14-C15-N16 -85°; C1 on C2 axial; N22 on C2 equatorial; C5 on C4 equatorial; C12 on C11 axial; N20 on C11 equatorial; hydrogen bond N22-H···O13 2.23 Å | 14.12
4: C3-C4-C5-F6 176°; C10-C11-C12-O13 -135°; C11-C12-O14-C15 161°; C12-O14-C15-N16 -73°; C1 on C2 axial; N22 on C2 equatorial; C5 on C4 equatorial; C12 on C11 axial; N20 on C11 equatorial; hydrogen bond N22-H···O13 2.25 Å | 14.50

C[C@@]12C[C@H](C(F)(F)F)CC[C@]1(C(=O)Oc1nnns1)NCN2:

1: C3-C4-C5-F6 -61°; C10-C11-C12-O13 46°; C11-C12-O14-C15 -178°; C12-O14-C15-N16 179°; C1 on C2 axial; N22 on C2 equatorial; C5 on C4 equatorial; C12 on C11 equatorial; N20 on C11 axial | 0.00
2: C3-C4-C5-F6 -66°; C10-C11-C12-O13 -147°; C11-C12-O14-C15 176°; C12-O14-C15-N16 -178°; hydrogen bond N20-H···O13 2.16 Å | 3.51
3: C3-C4-C5-F6 -60°; C10-C11-C12-O13 40°; C11-C12-O14-C15 -178°; C12-O14-C15-N16 178°; C1 on C2 axial; N22 on C2 equatorial; C5 on C4 equatorial; C12 on C11 equatorial; N20 on C11 axial | 8.04
4: C3-C4-C5-F6 -58°; C10-C11-C12-O13 34°; C11-C12-O14-C15 -175°; C12-O14-C15-N16 177° | 9.71
5: C3-C4-C5-F6 61°; C10-C11-C12-O13 -132°; C11-C12-O14-C15 176°; C12-O14-C15-N16 -177° | 12.36

CC(C)COC(=O)c1cccc(S(C)(=O)=O)c1:

1: C1-C2-C4-O5 -176°; C2-C4-O5-C6 -179°; C4-O5-C6-O7 0°; O5-C6-C8-C9 -179°; C11-C12-S13-C14 92° | 0.00
2: C1-C2-C4-O5 -58°; C2-C4-O5-C6 -84°; C4-O5-C6-O7 0°; O5-C6-C8-C9 -180°; C11-C12-S13-C14 92° | 0.32
3: C1-C2-C4-O5 63°; C2-C4-O5-C6 174°; C4-O5-C6-O7 1°; O5-C6-C8-C9 175°; C11-C12-S13-C14 87° | 1.01
4: C1-C2-C4-O5 -177°; C2-C4-O5-C6 84°; C4-O5-C6-O7 2°; O5-C6-C8-C9 5°; C11-C12-S13-C14 97° | 1.86

N#CCc1ccc(C(F)(F)F)o1:

1: C2-C3-C4-C5 -111°; C6-C7-C8-F9 120° | 0.00
2: C2-C3-C4-C5 64°; C6-C7-C8-F9 118° | 2.53

16
N#CCc1ccc(C(F)(F)F)o1 conformer 1, 0.00 kJ/mol
N -1.2564 3.6478 0.4055
C -1.5318 2.5931 0.0232
C -1.8811 1.2567 -0.4703
C -0.7060 0.3445 -0.5230
C -0.0048 -0.2031 -1.5459
C 1.0244 -0.9972 -0.9464
C 0.8554 -0.8578 0.3883
C 1.5848 -1.4291 1.5507
F 2.1109 -0.4810 2.3273
F 2.5768 -2.2078 1.1185
F 0.7857 -2.1695 2.3236
O -0.1931 -0.0469 0.6731
H -2.2981 1.3527 -1.4708
H -2.6545 0.8407 0.1755
H -0.1921 -0.0582 -2.5948
H 1.7800 -1.5847 -1.4345

16
N#CCc1ccc(C(F)(F)F)o1 conformer 2, 2.53 kJ/mol
N -2.0913 3.1923 -1.5093
C -1.7430 2.0951 -1.6080
C -1.3224 0.6964 -1.7242
C -0.7179 0.1759 -0.4618
C -1.1947 -0.0273 0.7914
C -0.1053 -0.5531 1.5541
C 0.9381 -0.6226 0.6955
C 2.3385 -1.0905 0.8593
F 2.6145 -2.1264 0.0614
F 2.5399 -1.4761 2.1188
F 3.2229 -0.1329 0.5721
O 0.5919 -0.1826 -0.5391
H -0.5904 0.6128 -2.5253
H -2.1903 0.1015 -2.0065
H -2.1935 0.1792 1.1322
H -0.0968 -0.8418 2.5891